## Conformers (computed, isolated molecules, atoms numbered as in the SMILES, hydrogens last, ±0.4 kJ/mol)

### NC(=O)NC(=O)O

conformer,shape,ΔE (kJ/mol)
1,H8-N1-C2-O3 -1°; N1-C2-N4-C5 0°; C2-N4-C5-O6 -1°; N4-C5-O7-H11 180°; hydrogen bond N1-H···O6 1.96 Å,0.0
2,H8-N1-C2-O3 11°; N1-C2-N4-C5 -179°; C2-N4-C5-O6 179°; N4-C5-O7-H11 1°; hydrogen bond O7-H···O3 1.68 Å,10.3
3,H8-N1-C2-O3 175°; N1-C2-N4-C5 2°; C2-N4-C5-O6 -180°; N4-C5-O7-H11 -180°,18.1
4,H8-N1-C2-O3 179°; N1-C2-N4-C5 0°; C2-N4-C5-O6 1°; N4-C5-O7-H11 1°; hydrogen bond N1-H···O6 1.93 Å,28.7

11
NC(=O)NC(=O)O conformer 1, 0.0 kJ/mol
N 1.497 -0.845 -0.388
C 1.179 0.461 -0.402
O 1.920 1.369 -0.705
N -0.145 0.765 -0.021
C -1.132 -0.095 0.354
O -1.052 -1.300 0.420
O -2.250 0.589 0.654
H 2.429 -1.087 -0.660
H 0.811 -1.535 -0.130
H -0.353 1.749 -0.030
H -2.904 -0.070 0.908

11
NC(=O)NC(=O)O conformer 2, 10.3 kJ/mol
N -1.412 -0.787 1.089
C -0.202 -0.339 0.666
O 0.806 -0.421 1.357
N -0.185 0.182 -0.608
C 0.942 0.686 -1.290
O 0.824 1.103 -2.407
O 2.072 0.655 -0.610
H -1.464 -1.029 2.061
H -2.256 -0.484 0.641
H -1.020 0.185 -1.168
H 1.895 0.251 0.272

11
NC(=O)NC(=O)O conformer 3, 18.1 kJ/mol
N 1.269 -0.462 0.914
C 0.149 0.206 1.254
O -0.107 0.584 2.376
N -0.773 0.495 0.228
C -0.829 0.222 -1.110
O -1.729 0.577 -1.825
O 0.228 -0.491 -1.561
H 1.414 -0.824 -0.008
H 1.878 -0.709 1.669
H -1.566 1.015 0.568
H 0.065 -0.612 -2.504

11
NC(=O)NC(=O)O conformer 4, 28.7 kJ/mol
N -0.861 -1.208 0.978
C 0.376 -0.692 0.943
O 1.296 -0.989 1.674
N 0.603 0.287 -0.053
C -0.288 0.774 -0.980
O -1.438 0.436 -1.075
O 0.218 1.697 -1.819
H -1.562 -0.886 0.331
H -1.043 -1.904 1.674
H 1.551 0.620 -0.024
H 1.148 1.865 -1.649

### c1ccc(CCCCCC2CC2)cc1

conformer,shape,ΔE (kJ/mol)
1,C3-C4-C5-C6 95°; C4-C5-C6-C7 -69°; C5-C6-C7-C8 176°; C6-C7-C8-C9 -69°; C7-C8-C9-C10 -61°,0.0
2,C3-C4-C5-C6 109°; C4-C5-C6-C7 -61°; C5-C6-C7-C8 -177°; C6-C7-C8-C9 -176°; C7-C8-C9-C10 -177°,1.4
3,C3-C4-C5-C6 -104°; C4-C5-C6-C7 64°; C5-C6-C7-C8 175°; C6-C7-C8-C9 65°; C7-C8-C9-C10 177°,3.2
4,C3-C4-C5-C6 -111°; C4-C5-C6-C7 60°; C5-C6-C7-C8 59°; C6-C7-C8-C9 57°; C7-C8-C9-C10 176°,3.2
5,C3-C4-C5-C6 -87°; C4-C5-C6-C7 -177°; C5-C6-C7-C8 -65°; C6-C7-C8-C9 -176°; C7-C8-C9-C10 180°,3.4

### C[C@](CB(O)O)(O[C@](N)(C#N)c1nnno1)C(F)(F)F

conformer,shape,ΔE (kJ/mol)
1,C1-C2-C3-B4 -167°; C2-C3-B4-O5 -113°; C3-B4-O5-H26 -178°; C3-B4-O6-H27 179°; C1-C2-O7-C8 46°; hydrogen bond N9-H···O6 2.15 Å,0.0
2,C1-C2-C3-B4 -167°; C2-C3-B4-O5 -121°; C3-B4-O5-H26 6°; C3-B4-O6-H27 176°; C1-C2-O7-C8 46°,2.2
3,C1-C2-C3-B4 -169°; C2-C3-B4-O5 -126°; C3-B4-O5-H26 -177°; C3-B4-O6-H27 175°; C1-C2-O7-C8 47°,5.7
4,C1-C2-C3-B4 -67°; C2-C3-B4-O5 -178°; C3-B4-O5-H26 0°; C3-B4-O6-H27 0°; C1-C2-O7-C8 -25°,9.6
5,C1-C2-C3-B4 61°; C2-C3-B4-O5 -75°; C3-B4-O5-H26 -1°; C3-B4-O6-H27 -5°; C1-C2-O7-C8 -17°,14.6

### C[C@](CB(O)O)(O[C@@](N)(C#N)c1nnno1)C(F)(F)F

conformer,shape,ΔE (kJ/mol)
1,C1-C2-C3-B4 -49°; C2-C3-B4-O5 63°; C3-B4-O5-H26 174°; C3-B4-O6-H27 7°; C1-C2-O7-C8 95°,0.0
2,C1-C2-C3-B4 179°; C2-C3-B4-O5 -133°; C3-B4-O5-H26 -177°; C3-B4-O6-H27 -6°; C1-C2-O7-C8 29°; hydrogen bond O6-H···N13 2.08 Å,2.7
3,C1-C2-C3-B4 68°; C2-C3-B4-O5 111°; C3-B4-O5-H26 -6°; C3-B4-O6-H27 -179°; C1-C2-O7-C8 44°,4.9
4,C1-C2-C3-B4 60°; C2-C3-B4-O5 121°; C3-B4-O5-H26 -5°; C3-B4-O6-H27 -178°; C1-C2-O7-C8 87°,11.7
5,C1-C2-C3-B4 -174°; C2-C3-B4-O5 -149°; C3-B4-O5-H26 5°; C3-B4-O6-H27 -7°; C1-C2-O7-C8 0°; hydrogen bond O6-H···O7 1.99 Å,15.3

### C[C@H]1NN[C@H](NCS)[C@@H]1CNc1cnc2ccncc2c1

conformer,shape,ΔE (kJ/mol)
1,N4-C5-N6-C7 65°; C5-N6-C7-S8 64°; N6-C7-S8-H32 -84°; C5-C9-C10-N11 64°; C9-C10-N11-C12 -94°,0.0
2,N4-C5-N6-C7 79°; C5-N6-C7-S8 82°; N6-C7-S8-H32 -85°; C5-C9-C10-N11 54°; C9-C10-N11-C12 65°,3.9
3,N4-C5-N6-C7 174°; C5-N6-C7-S8 -58°; N6-C7-S8-H32 -71°; C5-C9-C10-N11 -66°; C9-C10-N11-C12 -175°,6.7
4,N4-C5-N6-C7 64°; C5-N6-C7-S8 63°; N6-C7-S8-H32 -83°; C5-C9-C10-N11 172°; C9-C10-N11-C12 172°,9.0
5,N4-C5-N6-C7 66°; C5-N6-C7-S8 68°; N6-C7-S8-H32 -171°; C5-C9-C10-N11 176°; C9-C10-N11-C12 -60°,13.2

### C[C@H]1NN[C@@H](NCS)[C@H]1CNc1cnc2ccncc2c1

conformer,shape,ΔE (kJ/mol)
1,N4-C5-N6-C7 -56°; C5-N6-C7-S8 86°; N6-C7-S8-H32 -67°; C5-C9-C10-N11 -172°; C9-C10-N11-C12 180°,0.0
2,N4-C5-N6-C7 -58°; C5-N6-C7-S8 -178°; N6-C7-S8-H32 -142°; C5-C9-C10-N11 -54°; C9-C10-N11-C12 -170°,9.3
3,N4-C5-N6-C7 -104°; C5-N6-C7-S8 -72°; N6-C7-S8-H32 -83°; C5-C9-C10-N11 -66°; C9-C10-N11-C12 -63°,12.7
4,N4-C5-N6-C7 -81°; C5-N6-C7-S8 -79°; N6-C7-S8-H32 91°; C5-C9-C10-N11 -59°; C9-C10-N11-C12 -176°,17.0
5,N4-C5-N6-C7 -158°; C5-N6-C7-S8 52°; N6-C7-S8-H32 -88°; C5-C9-C10-N11 -62°; C9-C10-N11-C12 -73°,21.0